Calculated geometry and vibrations (gas phase, Å, at the energy minimum):

**C=CC/C=C\S[C@H](C=C)NC(C)=O, C10H15NOS**

28
C10H15NOS
C -2.594 -0.216 -1.585
C -1.833 -0.465 -2.651
C -0.532 0.220 -2.971
C -0.242 1.386 -2.082
C 0.737 1.465 -1.177
S 1.941 0.209 -0.923
C 1.822 0.107 0.907
C 2.915 -0.811 1.364
C 2.745 -1.849 2.178
N 0.514 -0.296 1.331
C -0.380 0.606 1.839
C -1.761 0.060 2.101
O -0.075 1.754 2.105
H -3.516 -0.756 -1.423
H -2.318 0.534 -0.857
H -2.147 -1.226 -3.356
H 0.277 -0.511 -2.909
H -0.563 0.553 -4.011
H -0.906 2.240 -2.169
H 0.842 2.345 -0.553
H 1.976 1.113 1.297
H 3.899 -0.573 0.979
H 3.584 -2.462 2.471
H 1.775 -2.098 2.584
H 0.156 -1.161 0.963
H -1.879 -0.074 3.175
H -1.946 -0.888 1.602
H -2.491 0.795 1.774

Harmonic vibrations (cm^-1): 22, 33, 44, 57, 79, 83, 96, 126, 152, 181, 210, 237, 246, 340, 362, 407, 439, 501, 515, 546, 584, 600, 607, 624, 656, 735, 770, 810, 908, 933, 946, 949, 954, 977, 977, 1019, 1022, 1024, 1040, 1051, 1062, 1105, 1184, 1204, 1237, 1268, 1273, 1320, 1326, 1339, 1352, 1393, 1407, 1449, 1450, 1474, 1476, 1496, 1533, 1666, 1688, 1691, 1751, 3030, 3056, 3071, 3088, 3136, 3144, 3147, 3154, 3156, 3157, 3173, 3174, 3238, 3250, 3623
Zero-point energy: 145.2 kcal/mol
Entropy at 298.15 K (vibrations below 60 cm^-1 counted as 60): 531.0 J/(mol K)
Rotational constants (GHz): 0.845, 0.511, 0.401

**O=C(CCC(=O)[C@]12NCC[C@H]1OCCS[C@H]2[N+](=O)[O-])[C@H]1COCO1, C14H20N2O7S**

44
C14H20N2O7S
O -2.317 2.809 1.729
C -2.107 1.679 2.110
C -1.501 0.611 1.240
C -1.287 1.091 -0.191
C -0.793 -0.062 -1.023
O -1.559 -0.819 -1.581
C 0.726 -0.259 -1.182
N 1.455 0.253 -0.033
C 2.617 1.024 -0.468
C 2.093 1.704 -1.723
C 1.166 0.674 -2.379
O 1.681 -0.004 -3.511
C 3.026 -0.452 -3.524
C 3.128 -1.923 -3.178
S 2.687 -2.279 -1.468
C 0.960 -1.734 -1.538
N 0.236 -2.633 -0.565
O 0.204 -2.270 0.608
O -0.228 -3.666 -0.995
C -2.508 1.278 3.518
C -3.982 0.831 3.561
O -3.962 -0.228 4.499
C -2.752 -0.877 4.236
O -1.799 0.142 3.990
H -0.564 0.292 1.696
H -2.152 -0.269 1.262
H -0.578 1.915 -0.189
H -2.231 1.428 -0.615
H 1.661 -0.472 0.639
H 2.898 1.738 0.304
H 3.485 0.395 -0.691
H 1.495 2.570 -1.442
H 2.867 2.044 -2.407
H 0.282 1.163 -2.783
H 3.378 -0.301 -4.546
H 3.656 0.136 -2.857
H 4.160 -2.261 -3.282
H 2.502 -2.517 -3.844
H 0.541 -1.979 -2.508
H -2.326 2.122 4.182
H -4.312 0.469 2.581
H -4.655 1.606 3.912
H -2.842 -1.519 3.351
H -2.452 -1.450 5.108

Harmonic vibrations (cm^-1): 14, 20, 28, 45, 60, 69, 79, 108, 109, 116, 143, 162, 174, 186, 211, 214, 230, 260, 262, 281, 284, 300, 326, 359, 381, 423, 440, 444, 483, 508, 538, 562, 577, 613, 661, 687, 698, 710, 726, 744, 757, 778, 787, 790, 841, 865, 868, 874, 917, 936, 946, 952, 974, 986, 996, 1007, 1014, 1034, 1045, 1058, 1065, 1086, 1097, 1119, 1121, 1127, 1159, 1162, 1184, 1190, 1194, 1217, 1222, 1224, 1237, 1246, 1257, 1276, 1280, 1289, 1296, 1315, 1320, 1329, 1339, 1344, 1348, 1372, 1374, 1392, 1401, 1408, 1427, 1427, 1444, 1452, 1454, 1471, 1494, 1501, 1517, 1537, 1554, 1617, 1755, 1771, 2989, 3010, 3014, 3044, 3048, 3057, 3069, 3078, 3085, 3086, 3092, 3101, 3102, 3119, 3128, 3140, 3143, 3156, 3159, 3572
Zero-point energy: 222.0 kcal/mol
Entropy at 298.15 K (vibrations below 60 cm^-1 counted as 60): 659.7 J/(mol K)
Rotational constants (GHz): 0.452, 0.126, 0.112